# Isomers of C5H9N3S (computed, isolated molecules, 298.15 K, ±1.7 kJ/mol)

isomer: enthalpy above the lowest of these (kJ/mol)
CSC/C=C/CN=[N+]=[N-]: 232
NCNNc1ccsc1: 131
N#C[C@@]1(N)C[C@@]1(S)CN: 109
C[C@@H](NN)c1cscn1: 97
CN(C)c1cc(S)n[nH]1: 94
CSc1cc(CN)n[nH]1: 61
C[C@@H](CN)c1nncs1: 60
Cc1cc(S)nn1CN: 42
CN(C)c1c[nH]c(S)n1: 40
CCn1cnc(SC)n1: 28
NCc1csc(CN)n1: 13
CC(C)c1n[nH]c(S)n1: 0